**Effects of one substituent, computed (isolated molecules, 298.15 K, ±2 kJ/mol)**

Bond dissociation enthalpy

substituent: molecule | product | bond dissociation enthalpy (kJ/mol)
hydroxymethyl: OCCCCCCc1ccccc1 | OCCCCC[CH]c1ccccc1 + [H] | 369.6
dimethylamino: CN(C)CCCCCc1ccccc1 | CN(C)CCCC[CH]c1ccccc1 + [H] | 367.6
aminomethyl: NCCCCCCc1ccccc1 | NCCCCC[CH]c1ccccc1 + [H] | 369.8
bromo: BrCCCCCc1ccccc1 | BrCCCC[CH]c1ccccc1 + [H] | 371.5
acetyl: CC(=O)CCCCCc1ccccc1 | CC(=O)CCCC[CH]c1ccccc1 + [H] | 368.3
ethynyl: C#CCCCCCc1ccccc1 | C#CCCCC[CH]c1ccccc1 + [H] | 372.2
cyano: N#CCCCCCc1ccccc1 | N#CCCCC[CH]c1ccccc1 + [H] | 371.7
vinyl: C=CCCCCCc1ccccc1 | C=CCCCC[CH]c1ccccc1 + [H] | 368.6
methoxy: COCCCCCc1ccccc1 | COCCCC[CH]c1ccccc1 + [H] | 371.4
trifluoromethyl: FC(F)(F)CCCCCc1ccccc1 | FC(F)(F)CCCC[CH]c1ccccc1 + [H] | 370.1
acetoxy: CC(=O)OCCCCCc1ccccc1 | CC(=O)OCCCC[CH]c1ccccc1 + [H] | 375.0
carboxy: O=C(O)CCCCCc1ccccc1 | O=C(O)CCCC[CH]c1ccccc1 + [H] | 371.5
phenyl: c1ccc(CCCCCc2ccccc2)cc1 | [CH](CCCCc1ccccc1)c1ccccc1 + [H] | 368.2
methoxycarbonyl: COC(=O)CCCCCc1ccccc1 | COC(=O)CCCC[CH]c1ccccc1 + [H] | 374.7
methylsulfonyl: CS(=O)(=O)CCCCCc1ccccc1 | CS(=O)(=O)CCCC[CH]c1ccccc1 + [H] | 370.3
formyl: O=CCCCCCc1ccccc1 | O=CCCCC[CH]c1ccccc1 + [H] | 372.4
methylthio: CSCCCCCc1ccccc1 | CSCCCC[CH]c1ccccc1 + [H] | 368.4
nitro: O=[N+]([O-])CCCCCc1ccccc1 | O=[N+]([O-])CCCC[CH]c1ccccc1 + [H] | 370.4
acetamido: CC(=O)NCCCCCc1ccccc1 | CC(=O)NCCCC[CH]c1ccccc1 + [H] | 374.4
cyclopropyl: c1ccc(CCCCCC2CC2)cc1 | [CH](CCCCC1CC1)c1ccccc1 + [H] | 371.7

Deprotonation enthalpy

substituent: molecule | product | deprotonation enthalpy (kJ/mol)
methylsulfonyl: CSCCCCCS(C)(=O)=O | CSCCCC[CH-]S(C)(=O)=O | 1539.4
methoxycarbonyl: COC(=O)CCCCCSC | COC(=O)[CH-]CCCCSC | 1543.4
carbamoyl: CSCCCCCC(N)=O | CSCCCC[CH-]C(N)=O | 1558.6
formyl: CSCCCCCC=O | CSCCCC[CH-]C=O | 1510.8
cyano: CSCCCCCC#N | CSCCCC[CH-]C#N | 1552.7
carboxy: CSCCCCCC(=O)O | CSCCCC[CH-]C(=O)O | 1517.7
acetyl: CSCCCCCC(C)=O | CSCCCC[CH-]C(C)=O | 1496.5
nitro: CSCCCCC[N+](=O)[O-] | CSCCCC[CH-][N+](=O)[O-] | 1460.4

Exchange of chlorine for hydroxyl with O

substituent: molecule | product | reaction enthalpy (kJ/mol)
oxiranyl: ClCCC1CO1 | OCCC1CO1 + Cl | 22.1
hydroxymethyl: OCCCCl | OCCCO + Cl | 23.3
methyl: CCCCl | CCCO + Cl | 28.1
4-chlorophenyl: ClCCc1ccc(Cl)cc1 | OCCc1ccc(Cl)cc1 + Cl | 22.4
acetyl: CC(=O)CCCl | CC(=O)CCO + Cl | 15.6
cyanomethyl: N#CCCCCl | N#CCCCO + Cl | 22.7
4-(trifluoromethyl)phenyl: FC(F)(F)c1ccc(CCCl)cc1 | OCCc1ccc(C(F)(F)F)cc1 + Cl | 22.1
methylsulfonyl: CS(=O)(=O)CCCl | CS(=O)(=O)CCO + Cl | 13.3
methylsulfinyl: CS(=O)CCCl | CS(=O)CCO + Cl | 11.5
phenyl: ClCCc1ccccc1 | OCCc1ccccc1 + Cl | 22.6
4-methoxyphenyl: COc1ccc(CCCl)cc1 | COc1ccc(CCO)cc1 + Cl | 22.6
difluoromethyl: FC(F)CCCl | OCCC(F)F + Cl | 22.2
phenoxy: ClCCOc1ccccc1 | OCCOc1ccccc1 + Cl | 17.8
fluoro: FCCCl | OCCF + Cl | 17.9
H: CCCl | CCO + Cl | 26.8
trifluoromethyl: FC(F)(F)CCCl | OCCC(F)(F)F + Cl | 20.3
allyl: C=CCCCCl | C=CCCCO + Cl | 27.6
2-oxopropyl: CC(=O)CCCCl | CC(=O)CCCO + Cl | 25.0
dimethylphosphino: CP(C)CCCl | CP(C)CCO + Cl | 23.5
formyl: O=CCCCl | O=CCCO + Cl | 15.9